**Geometry of C[C@H](Cc1ccc(N)cc1)OC(=O)CCC(=O)O, C13H17NO4, calculated (isolated molecules, Å, at the energy minimum)**

35
C[C@H](Cc1ccc(N)cc1)OC(=O)CCC(=O)O
C -1.81 2.35 -0.44
H 2.64 -1.80 2.64
O 1.54 2.22 0.96
H -1.98 -1.45 -1.05
C 1.83 -1.18 2.25
O 1.40 -1.01 -0.07
N -3.98 2.27 0.65
H 2.41 -3.05 -1.48
H -4.49 1.69 1.29
O 0.95 -2.97 0.94
H 3.17 0.34 1.47
C 0.32 -0.35 -2.08
C -2.91 1.63 0.02
C 2.31 0.26 2.12
H -1.76 3.42 -0.28
C -0.78 1.70 -1.13
H -3.74 3.16 1.07
H 2.83 -1.51 -2.26
O 0.02 0.86 1.90
H 1.01 -1.25 2.97
C -0.82 0.33 -1.36
H 2.60 0.63 3.10
H -0.02 -0.73 -3.05
C 2.02 -2.22 -2.06
H -3.80 -0.33 0.14
C 0.90 -1.53 -1.32
H -0.57 1.45 1.42
C 1.35 -1.83 0.99
H 1.67 -2.60 -3.02
H 0.12 -2.26 -1.08
H 1.11 0.37 -2.28
C -1.92 -0.38 -0.89
H 0.07 2.28 -1.45
C 1.28 1.22 1.58
C -2.95 0.25 -0.21

Rotational constants (GHz): 0.591, 0.336, 0.279